Reaction enthalpies from bond strengths, computed (isolated molecules, 298.15 K, bond dissociation enthalpies in kJ/mol, ±1.9 kJ/mol):

C=CCCCOO + hydrogen fluoride (F) → C=CF + CCCOO: ΔH 46 kJ/mol
  broken: C-C in C=CCCCOO 419, F-H in hydrogen fluoride (F) 570
  formed: C-F in C=CF 519, C-H in CCCOO 424